Effects of one substituent (calculated, isolated molecules, 298.15 K, ±0.6 kcal/mol)

**Bond dissociation enthalpy**

substituent     molecule          product                   bond dissociation enthalpy (kcal/mol)
carboxymethyl   CC#CC(O)CCC(=O)O  CC#CC([O])CCC(=O)O + [H]  106.8
H               CC#CC(C)O         CC#CC(C)[O] + [H]         107.3
methoxy         CC#CC(O)COC       CC#CC([O])COC + [H]       107.5
dihydroxyboryl  CC#CC(O)CB(O)O    CC#CC([O])CB(O)O + [H]    108.1
acetyl          CC#CC(O)CC(C)=O   CC#CC([O])CC(C)=O + [H]   108.4
formyl          CC#CC(O)CC=O      CC#CC([O])CC=O + [H]      108.6
carboxy         CC#CC(O)CC(=O)O   CC#CC([O])CC(=O)O + [H]   109.2

substituent     molecule                    product                             bond dissociation enthalpy (kcal/mol)
methylthio      COc1cccc(OCSC)c1            COc1[c]c(OCSC)ccc1 + [H]            111.7
mercapto        COc1cccc(OCS)c1             COc1[c]c(OCS)ccc1 + [H]             112.1
acetyl          COc1cccc(OCC(C)=O)c1        COc1[c]c(OCC(C)=O)ccc1 + [H]        112.7
carboxy         COc1cccc(OCC(=O)O)c1        COc1[c]c(OCC(=O)O)ccc1 + [H]        112.7
ethynyl         C#CCOc1cccc(OC)c1           C#CCOc1[c]c(OC)ccc1 + [H]           112.8
dimethylamino   COc1cccc(OCN(C)C)c1         COc1[c]c(OCN(C)C)ccc1 + [H]         112.8
carbamoyl       COc1cccc(OCC(N)=O)c1        COc1[c]c(OCC(N)=O)ccc1 + [H]        112.9
methylsulfonyl  COc1cccc(OCS(C)(=O)=O)c1    COc1[c]c(OCS(C)(=O)=O)ccc1 + [H]    113.1
benzyl          COc1cccc(OCCc2ccccc2)c1     COc1[c]c(OCCc2ccccc2)ccc1 + [H]     113.1
methyl          CCOc1cccc(OC)c1             CCOc1[c]c(OC)ccc1 + [H]             113.1
ethyl           CCCOc1cccc(OC)c1            CCCOc1[c]c(OC)ccc1 + [H]            113.2
vinyl           C=CCOc1cccc(OC)c1           C=CCOc1[c]c(OC)ccc1 + [H]           113.2
hydroxymethyl   COc1cccc(OCCO)c1            COc1[c]c(OCCO)ccc1 + [H]            113.3
hydroxy         COc1cccc(OCO)c1             COc1[c]c(OCO)ccc1 + [H]             113.3
phenyl          COc1cccc(OCc2ccccc2)c1      COc1[c]c(OCc2ccccc2)ccc1 + [H]      113.5
cyclopropyl     COc1cccc(OCC2CC2)c1         COc1[c]c(OCC2CC2)ccc1 + [H]         113.5
fluoro          COc1cccc(OCF)c1             COc1[c]c(OCF)ccc1 + [H]             113.7
aminomethyl     COc1cccc(OCCN)c1            COc1[c]c(OCCN)ccc1 + [H]            114.8
chloro          COc1cccc(OCCl)c1            COc1[c]c(OCCl)ccc1 + [H]            115.1
nitro           COc1cccc(OC[N+](=O)[O-])c1  COc1[c]c(OC[N+](=O)[O-])ccc1 + [H]  115.1

**Loss of carbon dioxide**

substituent       molecule                    product                     reaction enthalpy (kcal/mol)
trifluoromethoxy  N#CNC(OC(F)(F)F)C(=O)O      N#CNCOC(F)(F)F + O=C=O      -10.6
2-furyl           N#CNC(C(=O)O)c1ccco1        N#CNCc1ccco1 + O=C=O        -8.5
4-cyanophenyl     N#CNC(C(=O)O)c1ccc(C#N)cc1  N#CNCc1ccc(C#N)cc1 + O=C=O  -7.5
4-fluorophenyl    N#CNC(C(=O)O)c1ccc(F)cc1    N#CNCc1ccc(F)cc1 + O=C=O    -7.4
H                 N#CNCC(=O)O                 CNC#N + O=C=O               -7.1
aminomethyl       N#CNC(CN)C(=O)O             N#CNCCN + O=C=O             -5.1